Conformers of CC(=O)[C@]1(CNC2CCCC2)C[C@@H](/C=N/O)[C@@H]([N+](=O)[O-])[C@@H]1Cl (computed, gas phase, atoms numbered as in the SMILES, hydrogens last, ±0.1 kcal/mol):

conformer: shape | ΔE (kcal/mol)
1: C1-C2-C4-C5 -26°; C2-C4-C5-N6 -62°; C4-C5-N6-C7 179°; C5-N6-C7-C8 171°; C12-C13-C14-N15 -122° | 0.00
2: C1-C2-C4-C5 31°; C2-C4-C5-N6 176°; C4-C5-N6-C7 159°; C5-N6-C7-C8 178°; C12-C13-C14-N15 -119° | 1.45
3: C1-C2-C4-C5 26°; C2-C4-C5-N6 -179°; C4-C5-N6-C7 -153°; C5-N6-C7-C8 -170°; C12-C13-C14-N15 -119° | 1.53
4: C1-C2-C4-C5 -28°; C2-C4-C5-N6 -71°; C4-C5-N6-C7 180°; C5-N6-C7-C8 -64°; C12-C13-C14-N15 -125° | 2.27
5: C1-C2-C4-C5 -38°; C2-C4-C5-N6 -58°; C4-C5-N6-C7 173°; C5-N6-C7-C8 61°; C12-C13-C14-N15 131° | 2.34